**Calculated deprotonation enthalpies of CC(C)c1cc(C=O)[nH]n1 (isolated molecules, 298.15 K, from a machine-learned potential, ±0.5 kcal/mol)**

ion formed: atom; deprotonation enthalpy (kcal/mol)
- CC(C)c1cc(C=O)[n-]n1: N; 339.5